# Conformers (calculated, gas phase, atoms numbered as in the SMILES, hydrogens last, from a machine-learned potential, ±0.4 kJ/mol)

## C=C(C)CC=O

conformer  shape                                energy above the lowest (kJ/mol)
1          C1-C2-C4-C5 106°; C2-C4-C5-O6 111°   0.0
2          C1-C2-C4-C5 112°; C2-C4-C5-O6 -2°    1.4
3          C1-C2-C4-C5 -19°; C2-C4-C5-O6 119°   3.7
4          C1-C2-C4-C5 -102°; C2-C4-C5-O6 130°  4.3
5          C1-C2-C4-C5 -4°; C2-C4-C5-O6 -2°     10.6

## C=CC(=O)CCC

conformer  shape                                                   energy above the lowest (kJ/mol)
1          C1-C2-C3-O4 -179°; C2-C3-C5-C6 180°; C3-C5-C6-C7 -180°  0.0
2          C1-C2-C3-O4 177°; C2-C3-C5-C6 -173°; C3-C5-C6-C7 72°    0.3
3          C1-C2-C3-O4 -1°; C2-C3-C5-C6 179°; C3-C5-C6-C7 -179°    1.1
4          C1-C2-C3-O4 -180°; C2-C3-C5-C6 84°; C3-C5-C6-C7 178°    3.0
5          C1-C2-C3-O4 -177°; C2-C3-C5-C6 79°; C3-C5-C6-C7 63°     3.6

## C=CC(=O)Cc1ccc(N)cc1

conformer  shape                                                                      energy above the lowest (kJ/mol)
1          C1-C2-C3-O4 176°; C2-C3-C5-C6 78°; C3-C5-C6-C7 50°; C8-C9-N10-H20 156°     0.0
2          C1-C2-C3-O4 -3°; C2-C3-C5-C6 64°; C3-C5-C6-C7 66°; C8-C9-N10-H20 156°      0.0
3          C1-C2-C3-O4 -5°; C2-C3-C5-C6 62°; C3-C5-C6-C7 -119°; C8-C9-N10-H20 27°     0.1
4          C1-C2-C3-O4 177°; C2-C3-C5-C6 75°; C3-C5-C6-C7 48°; C8-C9-N10-H20 -156°    0.2
5          C1-C2-C3-O4 -180°; C2-C3-C5-C6 -180°; C3-C5-C6-C7 89°; C8-C9-N10-H20 -27°  4.4

## C=CC(=O)Cc1ccc(OC)cc1

conformer  shape                                                                      energy above the lowest (kJ/mol)
1          C1-C2-C3-O4 -178°; C2-C3-C5-C6 -78°; C3-C5-C6-C7 128°; C8-C9-O10-C11 179°  0.0
2          C1-C2-C3-O4 179°; C2-C3-C5-C6 80°; C3-C5-C6-C7 56°; C8-C9-O10-C11 1°       0.1
3          C1-C2-C3-O4 -6°; C2-C3-C5-C6 64°; C3-C5-C6-C7 64°; C8-C9-O10-C11 0°        0.3

## C=CC(=O)Cc1ccco1

conformer  shape                                                 energy above the lowest (kJ/mol)
1          C1-C2-C3-O4 178°; C2-C3-C5-C6 -73°; C3-C5-C6-C7 -65°  0.0
2          C1-C2-C3-O4 0°; C2-C3-C5-C6 -47°; C3-C5-C6-C7 119°    0.5
3          C1-C2-C3-O4 -2°; C2-C3-C5-C6 52°; C3-C5-C6-C7 82°     0.6

## C=CCC(=O)C(=C)C

conformer  shape                                                 energy above the lowest (kJ/mol)
1          C1-C2-C3-C4 128°; C2-C3-C4-O5 3°; C3-C4-C6-C7 -1°     0.0
2          C1-C2-C3-C4 -125°; C2-C3-C4-O5 -90°; C3-C4-C6-C7 -2°  1.0
3          C1-C2-C3-C4 -7°; C2-C3-C4-O5 98°; C3-C4-C6-C7 4°      3.9
4          C1-C2-C3-C4 124°; C2-C3-C4-O5 94°; C3-C4-C6-C7 169°   8.5